# Proton affinities, computed (isolated molecules, 298.15 K, ±1.9 kJ/mol)

## C=NCP(C)C

ion formed: atom, proton affinity (kJ/mol)
C=NC[PH+](C)C: P, 952.4
C=[NH+]CP(C)C: N, 915.0

## C=NC[N+](=O)[O-]

C=[NH+]C[N+](=O)[O-]: N, 839.9

## C=NC[Si](C)(C)C

C=[NH+]C[Si](C)(C)C: N, 934.0

## C=NCc1ccccc1

C=[NH+]Cc1ccccc1: N, 928.4

## C=NCc1ccco1

C=[NH+]Cc1ccco1: N, 915.6

## C=NCc1cccs1

C=[NH+]Cc1cccs1: N, 916.0